Geometry, computed (gas phase, Å, at the energy minimum):

32
C11H9N7O4S
H 0.0628 0.5632 -5.6775
C 1.5461 0.1067 -3.5027
C -2.0643 0.6787 2.6356
N -0.3616 -0.0864 1.1986
S -0.8292 -0.9244 -3.9909
H 1.1203 -1.9663 -3.0310
N -4.1302 1.1552 1.8126
C -0.7383 0.2356 2.3926
H -2.6967 1.2408 4.7196
N 2.0141 -0.6574 2.1659
N 2.1535 -0.3110 4.3443
H -1.4836 -0.2580 -1.8180
O 1.3900 -0.9409 -0.6992
C 3.2650 -0.9688 2.6068
C -2.8521 1.0997 3.6649
O 0.0925 0.1653 3.4307
C -1.2778 0.0119 0.1877
C 0.4374 -0.7613 -1.4360
N -2.5224 0.3915 0.2382
N -0.8071 -0.3408 -1.0688
H 1.6295 -0.7022 1.2241
H 4.0424 -1.3284 1.9577
C -2.9216 0.7344 1.4969
C 1.3866 -0.2588 3.2985
H -1.1364 1.4130 -4.6495
N 3.3771 -0.7735 3.8934
C 0.6409 -0.9945 -2.9344
H 2.2750 0.4464 -2.7730
H 2.0523 -0.2612 -4.3994
O 0.7008 1.1939 -3.8190
C -0.3042 0.7172 -4.6617
O -4.0608 1.3804 3.1930

Structure: O=C(Nc1nc(Oc2nnc[nH]2)c2conc2n1)[C@@H]1COCS1

38
C12H17N5O2S2
C 1.2024 -2.4198 -2.8723
C -0.1085 2.3904 0.8881
S -1.2138 3.1458 2.1587
O 3.2494 -1.3588 -2.3206
C 0.3389 -1.1911 -2.8719
C -1.6235 1.5245 2.8399
H -2.9244 1.8349 -4.2103
S -2.4720 2.1391 -2.9886
H 0.4281 1.0607 3.0316
H 3.1551 -3.1184 -3.4163
H -1.0659 0.4958 0.4513
O 2.0523 0.1247 1.2390
C -0.2098 0.8508 1.0231
N -1.8279 1.3540 4.2677
H -2.5164 1.1445 2.3334
C -1.6233 -0.1141 4.4353
N 1.1026 -0.4075 -0.7142
C 1.0628 0.1958 0.5422
H 0.9123 2.7121 1.0882
C -0.4361 0.6457 2.5051
H 1.9888 -0.8624 -0.9092
C -0.8485 -0.6499 3.1829
H -0.4077 2.7219 -0.1013
C -1.3243 0.8177 -2.9621
H -2.5944 -0.5989 4.5156
H 0.7456 -3.1272 -3.5621
N -1.2574 0.0216 -4.0206
H -1.5168 -1.2292 2.5437
H -1.0763 1.8442 4.7413
H 2.6331 -1.6579 -4.2833
H -1.0839 -0.2971 5.3619
H 1.2180 -2.8722 -1.8790
N -0.5873 0.7405 -1.8460
H -0.0032 -1.2783 3.4537
N -0.4092 -1.0106 -3.9446
C 0.2673 -0.2616 -1.7967
C 2.6298 -2.1667 -3.3173
H 4.1440 -1.1429 -2.5865

Structure: O=C(Nc1nc(S)nnc1CCO)[C@@H]1CS[C@@H]2NCC[C@H]21

38
C12H17N5O2S2
C 0.6483 -0.0662 -1.1156
C -1.5065 0.2887 3.7393
N -3.2944 1.0286 2.3330
N -1.7904 1.0115 0.0441
C 1.5355 -0.3644 -3.5071
H 0.5400 0.6748 2.1895
H 2.2707 -1.8838 -4.9354
S -3.8251 1.6381 -1.4658
C -3.0979 1.2977 0.0912
O 2.2475 0.4247 0.6081
H -5.0443 1.8360 -0.9526
N 0.1210 0.4838 1.2851
C 2.4757 -1.6876 -1.6931
O 0.4027 1.6905 3.8419
H 0.8559 2.4083 4.2850
H 2.1510 0.3478 -4.0552
S 1.1490 -2.6678 -0.8925
C -0.1181 -1.3916 -1.1120
H 3.3150 -1.6471 -1.0051
H -0.6130 1.0491 5.5330
H 2.6152 0.4697 -1.7991
H -1.4582 2.2739 4.5620
H -0.6443 -1.5213 -2.0572
H -2.3732 -0.0431 4.3081
H -0.8416 -1.4699 -0.3049
N -3.8682 1.3558 1.1676
N 2.8800 -2.2807 -2.9580
C 1.8862 -1.8044 -3.9214
H 0.0089 0.7287 -1.4969
C -1.2243 0.7398 1.2037
H -0.8207 -0.5550 3.6393
H 1.0097 -2.4486 -3.8404
C -0.8155 1.3923 4.5168
C 1.8666 -0.2935 -1.9991
C 1.0859 0.3105 0.2860
C -2.0151 0.7109 2.3898
H 0.4923 -0.1207 -3.7107
H 3.7939 -1.9152 -3.2015

Structure: O=C(Nc1nc(S)nnc1CCO)[C@@H]1CS[C@H]2NCC[C@H]21

36
C15H12N6O3
C -0.5752 -3.8813 -1.1121
O 0.5024 -4.7005 -1.3273
H 0.6293 -6.6564 -1.9945
C -3.2415 2.9011 0.0924
N 0.6453 0.0927 0.3218
H -2.7159 -4.2510 -1.3696
C -3.9882 1.7499 -0.0540
O 0.0467 2.9453 1.3060
H -0.8258 4.3141 0.0573
C -1.9042 2.4789 -0.0300
H 0.0263 2.9973 -0.7644
H 4.8887 0.7809 1.1437
H -3.6084 3.8962 0.2668
N -1.3356 -5.8501 -1.8370
N -1.8447 1.1685 -0.2419
H 4.5346 3.1184 1.9180
H 2.2711 4.1122 1.9560
C 3.6955 2.5258 1.5825
C 1.4293 -0.9785 0.0621
H -5.0490 1.5772 -0.0345
H -0.3511 0.2081 0.1077
C 2.4137 3.1008 1.6029
H -3.2732 -0.2401 -0.3705
N 0.9356 -2.1864 -0.4130
C 3.9051 1.2264 1.1517
C -1.6943 -4.5774 -1.4207
O -1.3153 -1.7650 -0.4306
C 1.2991 2.3886 1.1932
C 1.5088 1.0783 0.7551
C -0.0481 -5.8557 -1.7594
N -3.1092 0.7446 -0.2467
C 2.7903 0.4985 0.7338
H 1.6446 -2.8808 -0.5869
C -0.6252 3.2434 0.0747
N 2.7067 -0.8129 0.2881
C -0.3678 -2.5111 -0.6207

Structure: O=C(Nc1nc2cccc(OCc3cc[nH]n3)c2[nH]1)c1cnco1

32
C13H15N3O
C -4.6431 -2.6419 1.3434
C -2.6293 -1.5051 0.8590
H -0.8951 -1.4843 -0.4679
C -1.0239 -0.0293 1.0189
H -5.3550 -3.4301 1.1444
C 2.2167 1.2620 -0.3869
H 4.9536 0.4446 -2.2269
H 2.3418 3.1374 -1.4692
H 1.0480 2.1043 -2.0659
H 2.6524 0.5987 -3.1151
C 3.0743 1.4975 -2.6635
C 3.5400 0.4785 -0.5548
C -4.0056 -0.7170 2.6915
H 0.3377 1.4266 1.3449
O 0.8620 -0.6180 -1.0046
C -3.5068 -2.5379 0.5532
C 2.0689 2.1045 -1.6865
H 3.3496 2.1859 -3.4609
H 3.3018 -0.5588 -0.7869
N -1.8239 0.3258 1.9863
N -1.4293 -1.1077 0.2993
C 4.2393 1.1175 -1.7563
H -5.7858 -1.8618 2.9847
H 2.2590 1.9187 0.4821
H -4.1925 -0.0251 3.4997
C -2.8587 -0.5985 1.9088
H 4.1397 0.4959 0.3531
C -4.8878 -1.7453 2.3950
H -3.3184 -3.2272 -0.2573
H 4.7778 2.0174 -1.4506
N 0.1545 0.6433 0.7421
C 1.0384 0.3295 -0.2532

Structure: O=C(Nc1nc2ccccc2[nH]1)C1CCCC1

34
C13H15BrN4O
H -6.4139 -1.3297 2.1397
N -1.9567 -0.0944 2.5401
C -5.2077 -1.3013 0.3626
H 4.5731 0.6247 -0.3018
H -1.7541 0.1044 3.5018
H 1.9587 2.2445 -2.4655
H 5.3228 -0.2129 -1.6745
C -1.0755 -0.0367 1.4948
C 3.1946 -0.6774 -1.3233
H 1.4409 -0.0723 -2.4453
C -5.4308 -1.1366 1.7355
C 1.2774 0.4417 0.7880
N 0.2240 0.3336 1.7130
H -6.0256 -1.6189 -0.2678
C 4.4092 0.2536 -1.3153
C 1.9634 0.2406 -1.5441
H 4.6050 2.3173 -2.0695
N 0.9661 0.1758 -0.4884
H 2.5397 2.1779 -0.7909
H 3.2655 -1.3896 -2.1436
H 0.0099 -0.0958 -0.6880
O 2.3798 0.7658 1.2023
C -3.1738 -0.4986 2.0114
H -4.5844 -0.6023 3.6492
C 2.5310 1.6592 -1.7503
N -1.6055 -0.3598 0.3439
H 0.5189 0.5519 2.6483
C -4.4125 -0.7293 2.5900
C -3.9615 -1.0655 -0.2040
Br 4.0635 0.9753 -4.0712
C 3.9745 1.4400 -2.1592
H -3.7887 -1.1921 -1.2627
C -2.9330 -0.6585 0.6392
H 3.1056 -1.2344 -0.3944

Structure: O=C(Nc1nc2ccccc2[nH]1)N[C@@H]1CC[C@@H](Br)C1